Reaction thermochemistry (computed, gas phase, 298.15 K, ±0.7 kcal/mol)

reaction	type	heat of reaction (kcal/mol)	Gibbs energy of reaction (kcal/mol)
CCCOC(=O)C(N)[N+](=O)[O-] + ClCl = CC(Cl)COC(=O)C(N)[N+](=O)[O-] + Cl	chlorination of a saturated carbon	-29.2	-28.5